Conformers, calculated (gas phase, atoms numbered as in the SMILES, hydrogens last, ±0.4 kJ/mol)

**CC(=O)C[C@H](O)C(=O)CCN**

conformer	shape	relative energy (kJ/mol)
1	C1-C2-C4-C5 -115°; C2-C4-C5-O6 62°; C4-C5-O6-H18 -133°; C4-C5-C7-O8 130°; C5-C7-C9-C10 -164°; hydrogen bond O6-H···O8 1.96 Å	0.00
2	C1-C2-C4-C5 166°; C2-C4-C5-O6 64°; C4-C5-O6-H18 -58°; C4-C5-C7-O8 -34°; C5-C7-C9-C10 168°; hydrogen bond O6-H···O3 2.05 Å	5.83
3	C1-C2-C4-C5 -169°; C2-C4-C5-O6 -62°; C4-C5-O6-H18 61°; C4-C5-C7-O8 -24°; C5-C7-C9-C10 106°; hydrogen bond O6-H···O3 2.04 Å	8.12
4	C1-C2-C4-C5 -170°; C2-C4-C5-O6 -63°; C4-C5-O6-H18 62°; C4-C5-C7-O8 -39°; C5-C7-C9-C10 174°; hydrogen bond O6-H···O3 2.06 Å	8.44
5	C1-C2-C4-C5 -171°; C2-C4-C5-O6 -63°; C4-C5-O6-H18 62°; C4-C5-C7-O8 -36°; C5-C7-C9-C10 176°; hydrogen bond O6-H···O3 2.07 Å	9.46

**CC(=O)C[C@H](O)C(=O)CCl**

conformer	shape	relative energy (kJ/mol)
1	C1-C2-C4-C5 -117°; C2-C4-C5-O6 63°; C4-C5-O6-H17 -132°; C4-C5-C7-O8 128°; C5-C7-C9-Cl10 -39°; hydrogen bond O6-H···O8 1.98 Å	0.00
2	C1-C2-C4-C5 147°; C2-C4-C5-O6 63°; C4-C5-O6-H17 -47°; C4-C5-C7-O8 -4°; C5-C7-C9-Cl10 69°; hydrogen bond O6-H···O3 1.94 Å	2.05
3	C1-C2-C4-C5 165°; C2-C4-C5-O6 64°; C4-C5-O6-H17 -54°; C4-C5-C7-O8 -36°; C5-C7-C9-Cl10 170°; hydrogen bond O6-H···O3 2.03 Å	2.18
4	C1-C2-C4-C5 -170°; C2-C4-C5-O6 -62°; C4-C5-O6-H17 62°; C4-C5-C7-O8 -39°; C5-C7-C9-Cl10 175°; hydrogen bond O6-H···O3 2.05 Å	4.03
5	C1-C2-C4-C5 -161°; C2-C4-C5-O6 66°; C4-C5-O6-H17 175°; C4-C5-C7-O8 -56°; C5-C7-C9-Cl10 68°	4.70